## Conformers (computed, isolated molecules, atoms numbered as in the SMILES, hydrogens last, machine-learned potential, ±0.004 eV)

### CC(=O)O/C=C(\O)C[N+](=O)[O-]

conformer	shape	relative energy (eV)
1	C1-C2-O4-C5 179°; C2-O4-C5-C6 178°; C5-C6-O7-H16 4°; C5-C6-C8-N9 -112°; C6-C8-N9-O10 -149°	0.000
2	C1-C2-O4-C5 178°; C2-O4-C5-C6 -179°; C5-C6-O7-H16 -156°; C5-C6-C8-N9 121°; C6-C8-N9-O10 -126°; hydrogen bond O7-H···O11 2.00 Å	0.025
3	C1-C2-O4-C5 174°; C2-O4-C5-C6 40°; C5-C6-O7-H16 -26°; C5-C6-C8-N9 -113°; C6-C8-N9-O10 -144°; hydrogen bond O7-H···O3 1.73 Å	0.055
4	C1-C2-O4-C5 180°; C2-O4-C5-C6 -180°; C5-C6-O7-H16 0°; C5-C6-C8-N9 0°; C6-C8-N9-O10 -88°	0.102

### CC(=O)O/C=C(\O)C[Si](C)(C)C

conformer	shape	relative energy (eV)
1	C1-C2-O4-C5 -179°; C2-O4-C5-C6 178°; C5-C6-O7-H17 -2°; C5-C6-C8-Si9 -116°; C6-C8-Si9-C10 166°	0.000
2	C1-C2-O4-C5 177°; C2-O4-C5-C6 175°; C5-C6-O7-H17 1°; C5-C6-C8-Si9 100°; C6-C8-Si9-C10 -68°	0.012
3	C1-C2-O4-C5 174°; C2-O4-C5-C6 47°; C5-C6-O7-H17 -30°; C5-C6-C8-Si9 -115°; C6-C8-Si9-C10 -75°; hydrogen bond O7-H···O3 1.74 Å	0.043
4	C1-C2-O4-C5 -180°; C2-O4-C5-C6 -180°; C5-C6-O7-H17 0°; C5-C6-C8-Si9 -1°; C6-C8-Si9-C10 -62°	0.068
5	C1-C2-O4-C5 -178°; C2-O4-C5-C6 -175°; C5-C6-O7-H17 178°; C5-C6-C8-Si9 -106°; C6-C8-Si9-C10 -60°	0.168

### CC(=O)O/C=C(\O)Cc1ccc(C(F)(F)F)cc1

conformer	shape	relative energy (eV)
1	C1-C2-O4-C5 -180°; C2-O4-C5-C6 -180°; C5-C6-O7-H23 2°; C5-C6-C8-C9 -114°; C6-C8-C9-C10 -103°	0.000
2	C1-C2-O4-C5 180°; C2-O4-C5-C6 178°; C5-C6-O7-H23 1°; C5-C6-C8-C9 -115°; C6-C8-C9-C10 82°	0.001
3	C1-C2-O4-C5 -180°; C2-O4-C5-C6 -179°; C5-C6-O7-H23 -1°; C5-C6-C8-C9 114°; C6-C8-C9-C10 -91°	0.001
4	C1-C2-O4-C5 -179°; C2-O4-C5-C6 -179°; C5-C6-O7-H23 2°; C5-C6-C8-C9 -113°; C6-C8-C9-C10 -86°	0.002
5	C1-C2-O4-C5 -178°; C2-O4-C5-C6 -170°; C5-C6-O7-H23 0°; C5-C6-C8-C9 2°; C6-C8-C9-C10 -85°	0.002